## Geometry (calculated, gas phase, Å, at the energy minimum)

9
C3HClN4
N -0.642 -1.658 -0.482
C 0.083 1.628 -1.070
C -0.119 -1.338 0.740
Cl 0.945 0.994 1.864
C 0.249 -0.026 0.718
N 0.223 2.690 -1.506
N -0.625 -0.638 -1.262
H -0.041 -2.052 1.538
N -0.073 0.399 -0.541

Structure: N#Cn1nncc1Cl

32
C11H10N8O2S
S 3.221 -2.717 2.605
N -2.442 2.612 -1.075
C -3.489 2.069 -0.423
C 0.929 1.600 0.591
C -0.818 0.729 -0.896
N 0.325 0.513 -0.181
C -1.177 2.145 -1.220
C 0.224 1.804 1.917
H 0.744 2.582 2.480
H 0.228 0.881 2.499
N 1.882 -3.472 0.431
H -0.087 -2.112 -2.935
H 1.981 1.375 0.736
C 0.781 -0.812 0.010
C 1.064 -3.118 -0.532
N -1.315 4.115 -2.037
N -2.487 3.879 -1.593
H -1.658 2.085 2.389
H 3.423 -4.000 2.290
H 1.992 -0.379 1.772
H -1.338 -2.659 -1.778
N -0.468 3.058 -1.822
C 0.451 -1.888 -0.782
O -1.107 2.198 1.612
N -4.382 1.616 0.155
O -1.562 -0.131 -1.323
C 1.674 -1.124 1.062
N 0.551 -3.758 -1.666
H 0.098 -4.656 -1.575
H 0.876 2.512 0.005
C 2.158 -2.421 1.231
C -0.273 -2.525 -1.947

Structure: N#Cn1nnnc1C(=O)N(CCO)c1cc(S)nc2c1CN2